# Geometry (calculated, gas phase, Å, at the energy minimum)

33
C13H18O2
C -2.68 -2.86 0.78
C -0.75 0.74 -1.05
H 1.00 1.19 -2.20
C 1.48 1.45 -0.13
H 0.81 3.45 -1.64
H -0.63 -3.25 0.14
H -2.48 -1.38 -1.40
H -2.56 -3.40 1.72
H 1.85 2.47 3.09
H 3.90 1.09 2.88
H -1.68 1.89 -2.28
H -1.20 1.09 -0.11
O 0.06 2.89 -1.47
O -1.65 0.94 -2.13
H -1.60 -1.10 1.51
C 1.21 2.10 1.08
C 3.51 0.56 0.84
H -1.79 -3.75 -1.11
C -0.48 -0.75 -0.95
C -2.37 -1.34 0.77
H 0.26 -0.93 -0.17
H 4.41 -0.04 0.74
C 2.07 1.97 2.16
C -1.60 -3.04 -0.31
H -3.20 -0.65 0.87
C 3.22 1.19 2.04
C 0.52 1.55 -1.28
H 2.87 0.19 -1.18
C 2.64 0.69 -0.24
H -3.68 -3.05 0.38
C -1.73 -1.53 -0.63
H -0.05 -1.09 -1.90
H 0.32 2.70 1.16

Structure: O[C@@H](CC1CCC1)[C@@H](O)c1ccccc1